# Enthalpies of isomers, computed (isolated molecules, 298.15 K)

## C8H11N (±0.8 kJ/mol)

isomer: relative enthalpy (kJ/mol)
C=CC/C=C/CCC#N: 0.0
C=CC/C=C\CCC#N: 4.4

## C18H21N4P (±4 kJ/mol)

CP(C)c1cc(Cc2cc3c(cn2)CNCC3)c2cc[nH]c2n1: 0.0
C=Cc1ccc2cc(CNc3ncn(C)c3P(C)C)ncc2c1: 62.2

## C9H19NO2 (±2 kJ/mol)

CC(C)CC(=O)C[C@@H](O)N(C)C: 0.0
CN(C)[C@@H](O)[C@H](O)CC1CCC1: 94.8
CO[C@@](O)(CC1CCC1)N(C)C: 109.6
CO[C@@](O)(CN(C)C)C1CCC1: 116.9

## C4H7N3 (±0.7 kJ/mol)

C/C=C/CN=[N+]=[N-]: 0.0
C/C=C\CN=[N+]=[N-]: 6.3